Electron affinities of radicals (calculated, gas phase, 298.15 K, from a machine-learned potential, ±2 kJ/mol)

radical	anion	electron affinity (kJ/mol)
C#Cc1ccc(C[NH])c(C(=O)OC)c1	C#Cc1ccc(C[NH-])c(C(=O)OC)c1	121
CC(=O)OCOc1cccc(C[NH])c1	CC(=O)OCOc1cccc(C[NH-])c1	136
CS(=O)(=O)C1C[C](C(N)=O)CCC1=O	CS(=O)(=O)C1C[C-](C(N)=O)CCC1=O	184
CN(C)c1cccc([N]CS)c1	CN(C)c1cccc([N-]CS)c1	192
CSC1[CH]C(=O)N1	CSC1[CH-]C(=O)N1	204
CSC(C[CH]C(=O)O)=NO	CSC(C[CH-]C(=O)O)=NO	210
[CH2]C(=O)OCOc1cccc(CN)c1	[CH2-]C(=O)OCOc1cccc(CN)c1	214
[CH2]C(=O)CCOC=CCOC	[CH2-]C(=O)CCOC=CCOC	217
CC[CH]S(=O)(=O)NCC(F)(F)F	CC[CH-]S(=O)(=O)NCC(F)(F)F	224
COCC=COC[CH]C(C)=O	COCC=COC[CH-]C(C)=O	232
CN(C)c1cccc(NC[S])c1	CN(C)c1cccc(NC[S-])c1	233
CS(=O)(=O)C1CC(C(N)=O)C[CH]C1=O	CS(=O)(=O)C1CC(C(N)=O)C[CH-]C1=O	238
[CH2]S(=O)(=O)C1CC(C(N)=O)CCC1=O	[CH2-]S(=O)(=O)C1CC(C(N)=O)CCC1=O	269
CS(=O)(=O)[C]1CC(C(N)=O)CCC1=O	CS(=O)(=O)[C-]1CC(C(N)=O)CCC1=O	294
CSC1CC(=O)[N]1	CSC1CC(=O)[N-]1	296
COC(=O)NC(=O)[N]F	COC(=O)NC(=O)[N-]F	309
[C]#Cc1ccc(CN)c(C(=O)OC)c1	[C-]#Cc1ccc(CN)c(C(=O)OC)c1	328
CCCS(=O)(=O)[N]CC(F)(F)F	CCCS(=O)(=O)[N-]CC(F)(F)F	330
CS(=O)(=O)C1CC(C([NH])=O)CCC1=O	CS(=O)(=O)C1CC(C([NH-])=O)CCC1=O	336
CSC(CCC([O])=O)=NO	CSC(CCC(=O)[O-])=NO	343
COC(=O)[N]C(=O)NF	COC(=O)[N-]C(=O)NF	401